## Computed bond lengths and angles (gas phase, atoms numbered as in the SMILES, hydrogens last)

### CC(=O)O/C(CC#N)=N\O

bond: length (Å)
- C1-C2: 1.492
- C2=O3: 1.197
- C2-O4: 1.373
- O4-C5: 1.369
- C5-C6: 1.502
- C6-C7: 1.463
- C7#N8: 1.155
- C5=N9: 1.270
- N9-O10: 1.390
- C1-H11: 1.089
- C1-H12: 1.087
- C1-H13: 1.083
- C6-H14: 1.087
- C6-H15: 1.088
- O10-H16: 0.960

angle: value (degrees)
- C1-C2-O3: 127.4
- C1-C2-O4: 110.1
- O3-C2-O4: 122.6
- C2-O4-C5: 117.8
- O4-C5-C6: 119.4
- O4-C5-N9: 122.0
- C6-C5-N9: 118.4
- C5-C6-C7: 111.3
- C6-C7-N8: 178.0
- C5-N9-O10: 112.2

### CC(=O)O/C(C[C@@H]1CO1)=N/O

bond: length (Å)
- C1-C2: 1.495
- C2=O3: 1.199
- C2-O4: 1.364
- O4-C5: 1.381
- C5-C6: 1.494
- C6-C7: 1.506
- C7-C8: 1.459
- C8-O9: 1.431
- C5=N10: 1.271
- N10-O11: 1.404
- O9-C7: 1.429
- C1-H12: 1.084
- C1-H13: 1.088
- C1-H14: 1.088
- C6-H15: 1.089
- C6-H16: 1.087
- C7-H17: 1.084
- C8-H18: 1.082
- C8-H19: 1.083
- O11-H20: 0.959

angle: value (degrees)
- C1-C2-O3: 126.8
- C1-C2-O4: 110.3
- O3-C2-O4: 122.9
- C2-O4-C5: 115.8
- O4-C5-C6: 118.7
- O4-C5-N10: 113.8
- C6-C5-N10: 127.3
- C5-C6-C7: 111.1
- C6-C7-C8: 120.6
- C6-C7-O9: 115.7
- C8-C7-O9: 59.4
- C7-C8-O9: 59.2
- C8-O9-C7: 61.4
- C5-N10-O11: 110.2

### CC(=O)O/C(CCC#N)=N/O

bond: length (Å)
- C1-C2: 1.494
- C2=O3: 1.200
- C2-O4: 1.363
- O4-C5: 1.384
- C5-C6: 1.496
- C6-C7: 1.535
- C7-C8: 1.462
- C8#N9: 1.156
- C5=N10: 1.271
- N10-O11: 1.401
- C1-H12: 1.088
- C1-H13: 1.083
- C1-H14: 1.088
- C6-H15: 1.090
- C6-H16: 1.087
- C7-H17: 1.088
- C7-H18: 1.087
- O11-H19: 0.960

angle: value (degrees)
- C1-C2-O3: 126.7
- C1-C2-O4: 110.5
- O3-C2-O4: 122.7
- C2-O4-C5: 116.2
- O4-C5-C6: 119.3
- O4-C5-N10: 113.3
- C6-C5-N10: 127.1
- C5-C6-C7: 112.4
- C6-C7-C8: 110.5
- C7-C8-N9: 178.6
- C5-N10-O11: 110.2